Bond lengths and angles, calculated (gas phase, atoms numbered as in the SMILES, hydrogens last)

**O/C(=C\F)CC1CCC1**

{"bond": "O1-C2", "length_angstrom": 1.362}
{"bond": "C2=C3", "length_angstrom": 1.330}
{"bond": "C3-F4", "length_angstrom": 1.358}
{"bond": "C2-C5", "length_angstrom": 1.488}
{"bond": "C5-C6", "length_angstrom": 1.518}
{"bond": "C6-C7", "length_angstrom": 1.545}
{"bond": "C7-C8", "length_angstrom": 1.545}
{"bond": "C8-C9", "length_angstrom": 1.544}
{"bond": "C9-C6", "length_angstrom": 1.544}

{"angle": "O1-C2-C3", "value_degrees": 122.2}
{"angle": "O1-C2-C5", "value_degrees": 114.0}
{"angle": "C3-C2-C5", "value_degrees": 123.8}
{"angle": "C2-C3-F4", "value_degrees": 119.0}
{"angle": "C2-C5-C6", "value_degrees": 112.3}
{"angle": "C5-C6-C7", "value_degrees": 118.6}
{"angle": "C5-C6-C9", "value_degrees": 118.3}
{"angle": "C7-C6-C9", "value_degrees": 88.2}
{"angle": "C6-C7-C8", "value_degrees": 88.1}
{"angle": "C7-C8-C9", "value_degrees": 88.2}
{"angle": "C8-C9-C6", "value_degrees": 88.2}

**O/C(=C/F)C[C@@H]1CO1**

{"bond": "O1-C2", "length_angstrom": 1.367}
{"bond": "C2=C3", "length_angstrom": 1.331}
{"bond": "C3-F4", "length_angstrom": 1.351}
{"bond": "C2-C5", "length_angstrom": 1.495}
{"bond": "C5-C6", "length_angstrom": 1.508}
{"bond": "C6-C7", "length_angstrom": 1.459}
{"bond": "C7-O8", "length_angstrom": 1.441}
{"bond": "O8-C6", "length_angstrom": 1.440}

{"angle": "O1-C2-C3", "value_degrees": 118.3}
{"angle": "O1-C2-C5", "value_degrees": 117.5}
{"angle": "C3-C2-C5", "value_degrees": 124.1}
{"angle": "C2-C3-F4", "value_degrees": 120.6}
{"angle": "C2-C5-C6", "value_degrees": 113.4}
{"angle": "C5-C6-C7", "value_degrees": 122.6}
{"angle": "C5-C6-O8", "value_degrees": 116.0}
{"angle": "C7-C6-O8", "value_degrees": 59.6}
{"angle": "C6-C7-O8", "value_degrees": 59.5}
{"angle": "C7-O8-C6", "value_degrees": 60.9}

**O/C(=C/F)CF**

{"bond": "O1-C2", "length_angstrom": 1.367}
{"bond": "C2=C3", "length_angstrom": 1.329}
{"bond": "C3-F4", "length_angstrom": 1.346}
{"bond": "C2-C5", "length_angstrom": 1.487}
{"bond": "C5-F6", "length_angstrom": 1.396}

{"angle": "O1-C2-C3", "value_degrees": 119.2}
{"angle": "O1-C2-C5", "value_degrees": 116.4}
{"angle": "C3-C2-C5", "value_degrees": 124.3}
{"angle": "C2-C3-F4", "value_degrees": 120.4}
{"angle": "C2-C5-F6", "value_degrees": 107.9}

**O/C(=C\F)CF**

{"bond": "O1-C2", "length_angstrom": 1.356}
{"bond": "C2=C3", "length_angstrom": 1.330}
{"bond": "C3-F4", "length_angstrom": 1.350}
{"bond": "C2-C5", "length_angstrom": 1.482}
{"bond": "C5-F6", "length_angstrom": 1.386}

{"angle": "O1-C2-C3", "value_degrees": 123.7}
{"angle": "O1-C2-C5", "value_degrees": 114.6}
{"angle": "C3-C2-C5", "value_degrees": 121.7}
{"angle": "C2-C3-F4", "value_degrees": 119.2}
{"angle": "C2-C5-F6", "value_degrees": 110.5}

**O/C(=C\F)C[SiH3]**

{"bond": "O1-C2", "length_angstrom": 1.363}
{"bond": "C2=C3", "length_angstrom": 1.331}
{"bond": "C3-F4", "length_angstrom": 1.358}
{"bond": "C2-C5", "length_angstrom": 1.485}
{"bond": "C5-Si6", "length_angstrom": 1.885}

{"angle": "O1-C2-C3", "value_degrees": 122.0}
{"angle": "O1-C2-C5", "value_degrees": 113.7}
{"angle": "C3-C2-C5", "value_degrees": 124.3}
{"angle": "C2-C3-F4", "value_degrees": 118.8}
{"angle": "C2-C5-Si6", "value_degrees": 112.9}

**O/C(=C\F)Cc1ccc(C(F)(F)F)cc1**

{"bond": "O1-C2", "length_angstrom": 1.361}
{"bond": "C2=C3", "length_angstrom": 1.330}
{"bond": "C3-F4", "length_angstrom": 1.357}
{"bond": "C2-C5", "length_angstrom": 1.494}
{"bond": "C5-C6", "length_angstrom": 1.503}
{"bond": "C6:C7", "length_angstrom": 1.394}
{"bond": "C7:C8", "length_angstrom": 1.389}
{"bond": "C8:C9", "length_angstrom": 1.390}
{"bond": "C9-C10", "length_angstrom": 1.499}
{"bond": "C10-F11", "length_angstrom": 1.342}
{"bond": "C10-F12", "length_angstrom": 1.337}
{"bond": "C10-F13", "length_angstrom": 1.337}
{"bond": "C9:C14", "length_angstrom": 1.390}
{"bond": "C14:C15", "length_angstrom": 1.389}
{"bond": "C15:C6", "length_angstrom": 1.394}

{"angle": "O1-C2-C3", "value_degrees": 122.3}
{"angle": "O1-C2-C5", "value_degrees": 112.6}
{"angle": "C3-C2-C5", "value_degrees": 125.2}
{"angle": "C2-C3-F4", "value_degrees": 118.3}
{"angle": "C2-C5-C6", "value_degrees": 113.8}
{"angle": "C5-C6-C7", "value_degrees": 120.5}
{"angle": "C5-C6-C15", "value_degrees": 120.6}
{"angle": "C7-C6-C15", "value_degrees": 118.9}
{"angle": "C6-C7-C8", "value_degrees": 120.8}
{"angle": "C7-C8-C9", "value_degrees": 119.6}
{"angle": "C8-C9-C10", "value_degrees": 119.8}
{"angle": "C8-C9-C14", "value_degrees": 120.4}
{"angle": "C10-C9-C14", "value_degrees": 119.8}
{"angle": "C9-C10-F11", "value_degrees": 111.5}